Vibrations (calculated, gas phase, harmonic):

**COC(=O)C/C=C/C(=O)CCO, C8H12O4**

Harmonic vibrations (cm^-1): 22, 32, 42, 72, 129, 145, 154, 174, 180, 228, 253, 295, 331, 394, 451, 527, 537, 554, 593, 658, 705, 786, 811, 903, 917, 963, 969, 1012, 1026, 1068, 1105, 1122, 1181, 1186, 1199, 1219, 1227, 1245, 1270, 1296, 1324, 1393, 1401, 1406, 1435, 1452, 1458, 1481, 1497, 1508, 1511, 1698, 1725, 1798, 3029, 3035, 3040, 3069, 3086, 3108, 3116, 3153, 3170, 3186, 3188, 3803
Zero-point energy: 5.335 eV
Entropy at 298.15 K (vibrations below 60 cm^-1 counted as 60): 486.2 J/(mol K)
Rotational constants (GHz): 2.616, 0.292, 0.276

**COC(=O)C/C=C\C(=O)CCO, C8H12O4**

Harmonic vibrations (cm^-1): 18, 30, 63, 72, 87, 152, 153, 174, 196, 234, 285, 323, 336, 411, 449, 515, 531, 546, 605, 676, 724, 746, 858, 895, 930, 947, 967, 1027, 1031, 1064, 1082, 1100, 1112, 1186, 1210, 1213, 1218, 1233, 1246, 1256, 1367, 1390, 1401, 1421, 1432, 1447, 1459, 1482, 1498, 1509, 1511, 1669, 1733, 1797, 3028, 3030, 3064, 3067, 3074, 3100, 3109, 3149, 3170, 3182, 3188, 3802
Zero-point energy: 5.330 eV
Entropy at 298.15 K (vibrations below 60 cm^-1 counted as 60): 485.6 J/(mol K)
Rotational constants (GHz): 2.717, 0.313, 0.287

**COC(=O)C/C=C/C(=O)CF, C7H9FO3**

Harmonic vibrations (cm^-1): 18, 26, 58, 76, 115, 139, 154, 180, 230, 240, 343, 347, 464, 512, 546, 588, 618, 702, 815, 872, 929, 967, 1016, 1026, 1030, 1090, 1115, 1178, 1186, 1212, 1228, 1243, 1267, 1313, 1340, 1389, 1402, 1458, 1480, 1483, 1497, 1509, 1687, 1756, 1801, 3037, 3068, 3073, 3114, 3133, 3152, 3184, 3184, 3204
Zero-point energy: 4.203 eV
Entropy at 298.15 K (vibrations below 60 cm^-1 counted as 60): 465.2 J/(mol K)
Rotational constants (GHz): 2.787, 0.375, 0.349